# Calculated bond strengths (gas phase, 298.15 K, some bonds left out, ±2 kJ/mol)

## N#Cc1cc(Cl)[nH]n1

bond	radicals formed	bond dissociation enthalpy (kJ/mol)
C-Cl	N#Cc1c[c][nH]n1 + [Cl]	419.6
N-H	N#CC1=N[N]C(Cl)=C1 + [H]	437.8
C-H	N#Cc1[c]c(Cl)[nH]n1 + [H]	515.4
C-C	[C]#N + Clc1c[c]n[nH]1	567.4

## Nc1ccc(CC(O)=Cc2cccs2)cc1

bond	radicals formed	bond dissociation enthalpy (kJ/mol)
O-H	Nc1ccc(CC([O])=Cc2cccs2)cc1 + [H]	303.3
C-H	Nc1ccc([CH]C(O)=Cc2cccs2)cc1 + [H]	327.3
C-C	Nc1cc[c]cc1 + [CH2]C(O)=Cc1cccs1	361.2
N-H	[NH]c1ccc(CC(O)=Cc2cccs2)cc1 + [H]	378.9
C-C	[CH2]c1ccc(N)cc1 + O[C]=Cc1cccs1	379.2
C-N	[NH2] + OC(=Cc1cccs1)Cc1cc[c]cc1	435.8
C-H	Nc1ccc(CC(O)=[C]c2cccs2)cc1 + [H]	436.3
C-O	Nc1ccc(C[C]=Cc2cccs2)cc1 + [OH]	459.5
C-H	Nc1c[c]c(CC(O)=Cc2cccs2)cc1 + [H]	471.5
C-H	Nc1ccc(CC(O)=Cc2[c]ccs2)cc1 + [H]	472.0
C-H	Nc1[c]cc(CC(O)=Cc2cccs2)cc1 + [H]	473.5
C-H	Nc1ccc(CC(O)=Cc2c[c]cs2)cc1 + [H]	482.1
C-H	Nc1ccc(CC(O)=Cc2cc[c]s2)cc1 + [H]	490.9
C-C	[CH]=C(O)Cc1ccc(N)cc1 + [c]1cccs1	522.4

## C#CCOC(=O)C(N)C(=O)OC

bond	radicals formed	bond dissociation enthalpy (kJ/mol)
C-C	C#CCOC(=O)[CH]N + CO[C]=O	298.4
C-C	C#CCO[C]=O + COC(=O)[CH]N	300.4
C-H	C#CCOC(=O)[C](N)C(=O)OC + [H]	316.8
C-N	C#CCOC(=O)[CH]C(=O)OC + [NH2]	344.5
C-H	C#C[CH]OC(=O)C(N)C(=O)OC + [H]	368.2
C-O	C#CC[O] + COC(=O)C(N)[C]=O	415.2
C-O	C#CCOC(=O)C(N)[C]=O + C[O]	418.0
C-H	C#CCOC(=O)C(N)C(=O)O[CH2] + [H]	418.9
N-H	C#CCOC(=O)C([NH])C(=O)OC + [H]	431.5
C-C	[C]#C + [CH2]OC(=O)C(N)C(=O)OC	508.3
C-H	[C]#CCOC(=O)C(N)C(=O)OC + [H]	560.5

## CC(C)C(F)CBr

bond	radicals formed	bond dissociation enthalpy (kJ/mol)
C-Br	[CH2]C(F)C(C)C + [Br]	296.3
C-C	C[CH]C + F[CH]CBr	364.5
C-C	[CH3] + C[CH]C(F)CBr	371.4
C-C	CC(C)[CH]F + [CH2]Br	378.1
C-H	CC(C)[C](F)CBr + [H]	393.3
C-H	C[C](C)C(F)CBr + [H]	406.3
C-H	CC(C)C(F)[CH]Br + [H]	414.8
C-H	[CH2]C(C)C(F)CBr + [H]	428.6
C-F	CC(C)[CH]CBr + [F]	461.5